Isomers, computed (gas phase, 298.15 K):

**C10H12OS3 (±1 kJ/mol)**

| isomer | relative enthalpy (kJ/mol) |
| --- | --- |
| C=C[C@@H](S/C=C/c1cccs1)[S@](C)=O | 0 |
| C=C[C@@H](S/C=C/c1cccs1)[S@@](C)=O | 1 |
| C=C[C@@H](S/C=C\c1cccs1)[S@@](C)=O | 1 |
| C=C[C@@H](S/C=C\c1cccs1)[S@](C)=O | 2 |

**C12H22O (±1 kJ/mol)**

| isomer | relative enthalpy (kJ/mol) |
| --- | --- |
| CC[C@@H]1C[C@@H](C(C)(C)C)CCC1=O | 6 |
| CC[C@@H]1C[C@H](C(C)(C)C)CCC1=O | 0 |

**C7H12BNO2 (±0.9 kJ/mol)**

| isomer | relative enthalpy (kJ/mol) |
| --- | --- |
| NC/C=C/C=C\C=C\B(O)O | 6 |
| NC/C=C/C=C/C=C/B(O)O | 0 |
| NC/C=C/C=C\C=C/B(O)O | 14 |
| NC/C=C/C=C/C=C\B(O)O | 5 |

**C6H6ClNO3 (±0.9 kJ/mol)**

| isomer | relative enthalpy (kJ/mol) |
| --- | --- |
| C=C/C=C(\C(=O)CCl)[N+](=O)[O-] | 0 |
| C=C/C=C(/C(=O)CCl)[N+](=O)[O-] | 2 |

**C5H9BN6O4 (±3 kJ/mol)**

| isomer | relative enthalpy (kJ/mol) |
| --- | --- |
| CNC(=O)N(B(O)OC(C)=O)c1nn[nH]n1 | 0 |
| CCNC(=O)OB(O)c1nnnn1/C=N\O | 267 |

**C12H24N2 (±1 kJ/mol)**

| isomer | relative enthalpy (kJ/mol) |
| --- | --- |
| C[C@@H]1NCCC[C@H]2CCCCC[C@H]2N1 | 0 |
| C[C@@H]1NCCC[C@H]2CCCCC[C@@H]2N1 | 4 |
| C[C@@H]1NCCC[C@@H]2CCCCC[C@@H]2N1 | 6 |
| C[C@@H]1NCCC[C@@H]2CCCCC[C@H]2N1 | 16 |

**C10H21NO2 (±2 kJ/mol)**

| isomer | relative enthalpy (kJ/mol) |
| --- | --- |
| CN[C@@H]1CCCC[C@H]1OCCCO | 0 |
| CO[C@@H]1CNCCCC[C@H]1CCO | 65 |
| CCO[C@@H](O)[C@@H]1CCCCNCC1 | 10 |

**C11H10 (±2 kJ/mol)**

| isomer | relative enthalpy (kJ/mol) |
| --- | --- |
| C#Cc1ccc(C(=C)C)cc1 | 10 |
| C=Cc1ccc(C#CC)cc1 | 0 |
| C=Cc1cccc(C#CC)c1 | 1 |
| C#Cc1cccc(CC=C)c1 | 28 |
| C#Cc1cccc(C(=C)C)c1 | 10 |
| C#Cc1ccc(C2CC2)cc1 | 49 |